# Electron affinities of radicals (computed, gas phase, 298.15 K, ±0.6 kcal/mol)

radical: anion, electron affinity (kcal/mol)
COC(=O)c1ncccc1[O]: COC(=O)c1ncccc1[O-], 66.5
CC1C(C[O])C1([N+](=O)[O-])C(F)(F)F: CC1C(C[O-])C1([N+](=O)[O-])C(F)(F)F, 61.4
COCC=CC(=O)[CH]N(C)C: COCC=CC(=O)[CH-]N(C)C, 33.3
CCC12CCCCC[N]C1C(S(C)(=O)=O)CS2: CCC12CCCCC[N-]C1C(S(C)(=O)=O)CS2, 42.5
CCC12CCCCCNC1[C](S(C)(=O)=O)CS2: CCC12CCCCCNC1[C-](S(C)(=O)=O)CS2, 53.5
[CH2]S(=O)(=O)C1CSC2(CC)CCCCCNC12: [CH2-]S(=O)(=O)C1CSC2(CC)CCCCCNC12, 60.6
[CH2]C(=O)NN1CC(S(C)(=O)=O)CC1=O: [CH2-]C(=O)NN1CC(S(C)(=O)=O)CC1=O, 58.3
CC(=O)[N]N1CC(S(C)(=O)=O)CC1=O: CC(=O)[N-]N1CC(S(C)(=O)=O)CC1=O, 75.2
CC(=O)NN1C[C](S(C)(=O)=O)CC1=O: CC(=O)NN1C[C-](S(C)(=O)=O)CC1=O, 55.6
[CH2]S(=O)(=O)C1CC(=O)N(NC(C)=O)C1: [CH2-]S(=O)(=O)C1CC(=O)N(NC(C)=O)C1, 65.1
CC(=O)NN1CC(S(C)(=O)=O)[CH]C1=O: CC(=O)NN1CC(S(C)(=O)=O)[CH-]C1=O, 63.5